## Bond lengths and angles, calculated (gas phase, atoms numbered as in the SMILES, hydrogens last)

### N#Cc1coc(CCO)c1

bond	length (Å)
N1#C2	1.158
C2-C3	1.421
C3:C4	1.359
C4:O5	1.349
O5:C6	1.370
C6-C7	1.483
C7-C8	1.527
C8-O9	1.414
C6:C10	1.355
C10:C3	1.438

angle	value (degrees)
N1-C2-C3	179.5
C2-C3-C4	126.1
C2-C3-C10	127.6
C4-C3-C10	106.3
C3-C4-O5	110.2
C4-O5-C6	107.6
O5-C6-C7	116.4
O5-C6-C10	109.8
C7-C6-C10	133.7
C6-C7-C8	111.8
C7-C8-O9	112.1
C6-C10-C3	106.1

### C=C[C@H]1CCOS1

bond	length (Å)
C1=C2	1.332
C2-C3	1.490
C3-C4	1.537
C4-C5	1.518
C5-O6	1.424
O6-S7	1.673
S7-C3	1.838

angle	value (degrees)
C1-C2-C3	123.8
C2-C3-C4	113.9
C2-C3-S7	111.8
C4-C3-S7	102.9
C3-C4-C5	106.6
C4-C5-O6	105.3
C5-O6-S7	106.9
O6-S7-C3	95.2